Computed tautomers (gas phase, 298.15 K, ±0.016 to 0.03 eV)

tautomer A	tautomer B	ΔH (A to B) (eV)	ΔG (A to B) (eV)	B at equilibrium (%)
C[Si](C)(C)NC(=O)Nc1ccc([N+](=O)[O-])cc1	C[Si](C)(C)NC(O)=Nc1ccc([N+](=O)[O-])cc1	0.539	0.551	<1
C[Si](C)(C)NC(=O)Nc1ccc([N+](=O)[O-])cc1	C[Si](C)(C)N=C(O)Nc1ccc([N+](=O)[O-])cc1	0.753	0.749	<1
Cc1ccc(NC(=O)NCN)cc1	Cc1ccc(N=C(O)NCN)cc1	0.540	0.521	<1
Cc1ccc(NC(=O)NCN)cc1	Cc1ccc(NC(O)=NCN)cc1	0.570	0.580	<1
Cc1ccc(NC(=O)NCl)cc1	Cc1ccc(NC(O)=NCl)cc1	0.324	0.328	<1
Cc1ccc(NC(=O)NCl)cc1	Cc1ccc(N=C(O)NCl)cc1	0.684	0.679	<1
Cc1ccc(NC(=O)NO)cc1	Cc1ccc(NC(O)=NO)cc1	0.409	0.367	<1
Cc1ccc(NC(=O)NO)cc1	Cc1ccc(NC(O)N=O)cc1	1.520	1.505	<1
Cc1ccc(NC(=O)NO)cc1	Cc1ccc(N=C(O)NO)cc1	0.658	0.658	<1
Cc1ccc(NC(=O)Nc2ccc(N)cc2)cc1	Cc1ccc(NC(O)=Nc2ccc(N)cc2)cc1	0.571	0.582	<1
Cc1ccc(NC(=O)Nc2ccc(N)cc2)cc1	Cc1ccc(N=C(O)Nc2ccc(N)cc2)cc1	0.596	0.600	<1
Cc1ccc(NC(=O)Nc2ccccc2)cc1	Cc1ccc(NC(O)=Nc2ccccc2)cc1	0.548	0.555	<1
Cc1ccc(NC(=O)Nc2ccccc2)cc1	Cc1ccc(N=C(O)Nc2ccccc2)cc1	0.543	0.552	<1
Cc1ccc(NC(N)=O)cc1	Cc1ccc(N=C(N)O)cc1	0.497	0.500	<1
Cc1ccc(NC(N)=O)cc1	Cc1ccc(NC(=N)O)cc1	0.613	0.620	<1
N#CCNC(=O)NC1CO1	N#CCN=C(O)NC1CO1	0.645	0.648	<1
N#CCNC(=O)NC1CO1	N#CCNC(O)=NC1CO1	0.400	0.430	<1
N#CCNC(=O)NCC#N	N#CCN=C(O)NCC#N	0.633	0.633	<1
N#CCNC(=O)N[SiH3]	N#CCNC(O)=N[SiH3]	0.644	0.648	<1
N#CCNC(=O)N[SiH3]	N#CCN=C(O)N[SiH3]	0.590	0.603	<1
N#CCNC(=O)Nc1ccc(F)cc1	N#CCNC(O)=Nc1ccc(F)cc1	0.507	0.525	<1
N#CCNC(=O)Nc1ccc(F)cc1	N#CCN=C(O)Nc1ccc(F)cc1	0.648	0.670	<1
N#CNC(=O)NC(F)F	N#CN=C(O)NC(F)F	0.299	0.323	<1
N#CNC(=O)NC(F)F	N#CNC(O)=NC(F)F	0.674	0.694	<1